**Heats of reaction (calculated, gas phase, 298.15 K, machine-learned potential, ±4 kJ/mol)**

reaction: reaction enthalpy (kJ/mol); Gibbs energy of reaction (kJ/mol)
- CC(=O)NC=C(O)Cc1ccc(F)cc1 + ClCl → CC(=O)NC=C(O)Cc1ccc(F)c(Cl)c1 + Cl: -112; -109
- CC(=O)NC=C(O)Cc1ccc(F)cc1 + O[N+](=O)[O-] → CC(=O)NC=C(O)Cc1ccc(F)c([N+](=O)[O-])c1 + O: -98; -92
- CC(=O)NC=C(O)Cc1ccc(F)cc1 + ClCl → CC(=O)NC=C(O)Cc1ccc(F)cc1Cl + Cl: -121; -118
- CC(=O)NC=C(O)Cc1ccc(F)cc1 + BrBr → CC(=O)NC(Br)C(O)(Br)Cc1ccc(F)cc1: -99; -48
- CN(C)c1ccc(F)[nH]1 + ClCl → CN(C)c1cc(Cl)c(F)[nH]1 + Cl: -107; -106
- CN(C)c1ccc(F)[nH]1 + O[N+](=O)[O-] → CN(C)c1[nH]c(F)cc1[N+](=O)[O-] + O: -126; -119
- CN(C)c1ccc(F)[nH]1 + O[N+](=O)[O-] → CN(C)c1cc([N+](=O)[O-])c(F)[nH]1 + O: -118; -112
- CN(C)c1ccc(F)[nH]1 + ClCl → CN(CCl)c1ccc(F)[nH]1 + Cl: -144; -141
- CC(C)COC(=O)c1ccccc1 + O[N+](=O)[O-] → CC(C)COC(=O)c1cccc([N+](=O)[O-])c1 + O: -125; -120
- CC(C)COC(=O)c1ccccc1 + O → CC(C)CO + O=C(O)c1ccccc1: 21; 13
- CC(C)COC(=O)c1ccccc1 + ClCl → CC(C)C(Cl)OC(=O)c1ccccc1 + Cl: -128; -125
- CC(C)COC(=O)c1ccccc1 + O[N+](=O)[O-] → CC(C)COC(=O)c1ccc([N+](=O)[O-])cc1 + O: -123; -117